A distorted molecule, computed positions (Å), displacements from the relaxed shape (Å), forces (eV/Å, ±0.009) and work on the way back, half of force times distance (eV). Atoms in the order of the SMILES, hydrogens last

# CN(C)[C@@H]1C=C[C@@H](C2CC2)C=C1

Positions:
C1 -0.346 -3.185 -2.425
N2 -0.344 -1.649 -2.181
C3 -1.818 -1.090 -2.205
C4 0.355 -0.876 -1.185
C5 -0.184 -1.339 0.124
C6 -0.290 -0.393 0.974
C7 -0.018 0.898 0.993
C8 0.889 1.550 1.894
C9 0.821 2.708 2.330
C10 0.383 1.970 3.336
C11 0.413 1.520 -0.452
C12 0.673 0.452 -1.425
H13 0.744 -3.268 -2.440
H14 -0.771 -3.489 -1.391
H15 -0.847 -3.237 -3.226
H16 -2.275 -1.333 -3.152
H17 -2.343 -1.483 -1.391
H18 -1.825 0.014 -2.123
H19 1.491 -1.600 -1.401
H20 -0.377 -2.319 0.565
H21 -0.682 -0.774 2.090
H22 -0.884 1.611 1.011
H23 1.922 1.097 1.974
H24 0.005 3.749 1.927
H25 1.629 3.618 2.612
H26 0.929 1.921 4.265
H27 -0.654 1.669 3.532
H28 0.483 2.466 -0.930
H29 1.115 0.635 -2.306

Displacements:
C1 -0.111 -0.180 -0.072
N2 -0.038 -0.091 0.080
C3 -0.130 0.028 -0.030
C4 -0.176 0.149 -0.014
C5 -0.199 -0.003 -0.083
C6 -0.037 0.018 -0.155
C7 0.008 -0.159 0.062
C8 -0.026 -0.050 -0.094
C9 0.001 -0.337 -0.052
C10 0.015 0.001 0.000
C11 -0.065 0.151 -0.007
C12 -0.059 0.006 -0.052
H13 -0.060 0.048 0.001
H14 -0.087 0.034 0.102
H15 -0.081 0.092 0.021
H16 -0.066 0.084 -0.068
H17 -0.121 0.063 -0.076
H18 -0.099 0.048 -0.028
H19 -0.011 -0.082 -0.103
H20 -0.219 0.061 0.121
H21 -0.052 -0.063 -0.010
H22 0.099 0.033 -0.064
H23 0.016 -0.069 0.006
H24 -0.051 0.109 0.024
H25 -0.103 0.044 -0.001
H26 -0.046 0.144 0.059
H27 0.042 -0.182 0.043
H28 -0.172 0.050 -0.264
H29 0.022 -0.104 0.045

Forces:
C1 4.278 4.787 9.981
N2 -4.070 2.505 -3.646
C3 2.819 0.106 -1.133
C4 3.239 -9.661 0.103
C5 1.393 -0.138 -1.000
C6 -3.145 -5.389 7.496
C7 -0.500 10.629 -4.637
C8 4.731 -12.508 -0.552
C9 -0.406 23.468 0.060
C10 -2.737 -4.692 4.812
C11 0.937 -6.980 -2.942
C12 -1.917 5.356 5.164
H13 -0.281 -1.249 -0.440
H14 0.356 -0.992 -2.133
H15 -3.673 -1.366 -5.800
H16 -0.159 -0.286 -0.155
H17 -1.133 -0.718 1.225
H18 0.319 -0.596 0.005
H19 -2.056 1.987 1.110
H20 0.129 -0.080 -1.400
H21 0.905 1.057 -2.559
H22 -0.510 -1.086 0.899
H23 -1.128 0.192 -0.536
H24 1.598 -3.310 0.269
H25 -1.069 -3.231 -1.082
H26 0.583 -0.496 -0.242
H27 0.230 0.531 -0.567
H28 0.159 1.183 0.945
H29 1.108 0.978 -3.243

Work:
C1 1.028
N2 0.182
C3 0.165
C4 1.005
C5 0.097
C6 0.571
C7 0.991
C8 -0.277
C9 3.956
C10 0.023
C11 0.547
C12 0.062
H13 0.022
H14 0.141
H15 -0.025
H16 0.001
H17 0.001
H18 0.030
H19 0.127
H20 0.101
H21 0.044
H22 0.072
H23 0.017
H24 0.218
H25 0.015
H26 0.056
H27 0.056
H28 0.109
H29 0.112

Sum of the work: 9.448 eV. Energy above the relaxed shape: 9.798 eV